# Conformers (calculated, isolated molecules, atoms numbered as in the SMILES, hydrogens last, from a machine-learned potential, ±0.1 kcal/mol)

## CCN1[C@@H]2CN(C)CC[C@H]2C[C@@H]1C

conformer: shape, relative energy (kcal/mol)
1: C1-C2-N3-C4 172°; N3 on C4 equatorial; C7 on N6 equatorial; C11 on C10 equatorial, 0.00
2: C1-C2-N3-C4 92°; N3 on C4 equatorial; C7 on N6 equatorial; C11 on C10 equatorial, 0.92
3: C1-C2-N3-C4 172°; N3 on C4 equatorial; C7 on N6 axial; C11 on C10 equatorial, 3.07
4: C1-C2-N3-C4 90°; N3 on C4 equatorial; C7 on N6 axial; C11 on C10 equatorial, 4.01
5: C1-C2-N3-C4 172°, 5.75

## CC(C)(C)CSCc1ccccc1

1: C1-C2-C5-S6 58°; C2-C5-S6-C7 -96°; C5-S6-C7-C8 -58°; S6-C7-C8-C9 -65°, 0.00
2: C1-C2-C5-S6 -58°; C2-C5-S6-C7 -127°; C5-S6-C7-C8 63°; S6-C7-C8-C9 69°, 0.10
3: C1-C2-C5-S6 -60°; C2-C5-S6-C7 -179°; C5-S6-C7-C8 -61°; S6-C7-C8-C9 111°, 0.39
4: C1-C2-C5-S6 63°; C2-C5-S6-C7 98°; C5-S6-C7-C8 -179°; S6-C7-C8-C9 90°, 1.30

## CCOC(=N)Cc1ccc(N)cc1

1: C1-C2-O3-C4 180°; C2-O3-C4-N5 0°; O3-C4-C6-C7 179°; C4-C6-C7-C8 88°; C9-C10-N11-H24 -157°, 0.00
2: C1-C2-O3-C4 -179°; C2-O3-C4-N5 0°; O3-C4-C6-C7 180°; C4-C6-C7-C8 88°; C9-C10-N11-H24 27°, 0.04
3: C1-C2-O3-C4 -82°; C2-O3-C4-N5 0°; O3-C4-C6-C7 179°; C4-C6-C7-C8 89°; C9-C10-N11-H24 27°, 0.44

## CC(=O)NC[Si](C)(C)n1nnnc1C(C)=O

1: C1-C2-N4-C5 180°; C2-N4-C5-Si6 -1°; N4-C5-Si6-C7 -77°; C5-Si6-N9-N10 -105°; N12-C13-C14-C15 -14°, 0.00
2: C1-C2-N4-C5 178°; C2-N4-C5-Si6 -95°; N4-C5-Si6-C7 -55°; C5-Si6-N9-N10 -120°; N12-C13-C14-C15 15°, 3.33
3: C1-C2-N4-C5 178°; C2-N4-C5-Si6 -90°; N4-C5-Si6-C7 -178°; C5-Si6-N9-N10 2°; N12-C13-C14-C15 1°, 3.65
4: C1-C2-N4-C5 -175°; C2-N4-C5-Si6 89°; N4-C5-Si6-C7 178°; C5-Si6-N9-N10 -2°; N12-C13-C14-C15 -1°, 3.68